**Effects of one substituent (computed, gas phase, 298.15 K, ±0.5 kcal/mol)**

**Bond dissociation enthalpy**

substituent: molecule, product, bond dissociation enthalpy (kcal/mol)
phenyl: CCc1ccc(-c2ccccc2)nc1, CCc1[c]nc(-c2ccccc2)cc1 + [H], 106.4
cyclopropyl: CCc1ccc(C2CC2)nc1, CCc1[c]nc(C2CC2)cc1 + [H], 106.5
H: CCc1cccnc1 (3-ethylpyridine), CCc1[c]nccc1 + [H], 106.8
amino: CCc1ccc(N)nc1, CCc1[c]nc(N)cc1 + [H], 107.2
methoxy: CCc1ccc(OC)nc1, CCc1[c]nc(OC)cc1 + [H], 107.8
chloro: CCc1ccc(Cl)nc1, CCc1[c]nc(Cl)cc1 + [H], 107.9
bromo: CCc1ccc(Br)nc1, CCc1[c]nc(Br)cc1 + [H], 108.0
methylsulfonyl: CCc1ccc(S(C)(=O)=O)nc1, CCc1[c]nc(S(C)(=O)=O)cc1 + [H], 108.1

fluoro: NC(F)C(=O)OCF, NC(F)[C]=O + [O]CF, 94.1
bromo: NC(F)C(=O)OCBr, NC(F)[C]=O + [O]CBr, 96.1
hydroxy: NC(F)C(=O)OCO, NC(F)[C]=O + [O]CO, 99.3
ethynyl: C#CCOC(=O)C(N)F, C#CC[O] + NC(F)[C]=O, 100.3
cyclopropyl: NC(F)C(=O)OCC1CC1, NC(F)[C]=O + [O]CC1CC1, 100.6
H: COC(=O)C(N)F, C[O] + NC(F)[C]=O, 100.9
ethyl: CCCOC(=O)C(N)F, CCC[O] + NC(F)[C]=O, 100.9
methyl: CCOC(=O)C(N)F, CC[O] + NC(F)[C]=O, 101.0

**Deprotonation enthalpy**

substituent: molecule, product, deprotonation enthalpy (kcal/mol)
formyl: O=CCC(=O)Nc1cccc(C=O)c1, O=C[CH-]C(=O)Nc1cccc(C=O)c1, 324.0
methylsulfonyl: CS(=O)(=O)CC(=O)Nc1cccc(C=O)c1, CS(=O)(=O)[CH-]C(=O)Nc1cccc(C=O)c1, 331.8
methoxycarbonyl: COC(=O)CC(=O)Nc1cccc(C=O)c1, COC(=O)[CH-]C(=O)Nc1cccc(C=O)c1, 332.2
tert-butyl: CC(C)(C)CC(=O)Nc1cccc(C=O)c1, CC(C)(C)[CH-]C(=O)Nc1cccc(C=O)c1, 358.6
ethyl: CCCC(=O)Nc1cccc(C=O)c1, CC[CH-]C(=O)Nc1cccc(C=O)c1, 360.4
dimethylamino: CN(C)CC(=O)Nc1cccc(C=O)c1, CN(C)[CH-]C(=O)Nc1cccc(C=O)c1, 360.6
H: CC(=O)Nc1cccc(C=O)c1, [CH2-]C(=O)Nc1cccc(C=O)c1, 361.1
methoxy: COCC(=O)Nc1cccc(C=O)c1, CO[CH-]C(=O)Nc1cccc(C=O)c1, 362.8